# Geometry (calculated, gas phase, Å, at the energy minimum)

14
C3H8O3
H 1.7831 0.3215 0.9138
H -0.5606 -2.1187 -1.2457
C 0.6362 -1.1737 -0.0743
H -0.4787 2.3352 -0.6356
O -0.1443 0.9183 0.8365
C -1.0199 1.5738 -0.0688
C 0.9520 0.2836 0.2108
H -0.5236 -1.1371 1.4296
O -0.2474 -1.2138 -1.1742
H -1.7841 2.0559 0.5337
O 0.0812 -1.7860 1.0488
H 1.5510 -1.7249 -0.3020
H 1.2343 0.7955 -0.7118
H -1.4793 0.8705 -0.7609
SMILES: COCC(O)O

19
C7H7FN2O2
F -3.0308 -0.8201 -0.7772
H -0.4257 -0.4172 4.5072
N -0.9210 -0.3306 -1.3377
C -0.2160 -0.2605 1.3420
C -1.5222 -0.5418 0.9788
O -0.7985 -0.4719 3.6185
H 1.7550 0.2094 0.6339
C 0.7364 -0.0132 0.3533
C 0.3470 -0.0590 -0.9758
H 1.4522 -0.7450 -2.6489
H 2.2752 0.4861 -1.7073
H -2.2985 -0.7386 1.6993
C -1.7849 -0.5549 -0.3865
N 0.8681 1.1974 -3.0692
H 0.7681 2.0927 -2.6083
O 1.3298 0.0368 3.1312
H -0.0516 0.9465 -3.4100
C 1.3074 0.1933 -2.1117
C 0.2100 -0.2096 2.7685
SMILES: NCc1cc(C(=O)O)cc(F)n1

20
C6H9F3OS
H -1.4736 0.4252 1.9693
H -3.7278 0.6094 -1.5002
H -0.9540 -0.5694 0.6123
C -1.2134 0.4475 0.9093
H -0.2685 2.3905 1.0237
C 2.1567 -1.2882 -1.3112
F 2.7451 -2.4249 -0.9206
O 2.3507 -0.2849 -0.4479
C -0.0171 1.3750 0.7164
C -2.8955 0.2266 -0.9281
H -2.4966 -0.7384 -1.2124
F 0.8558 -1.5747 -1.4783
H 1.0902 -1.2701 0.8723
C 1.9136 -0.5609 0.8993
F 2.6532 -0.9379 -2.4815
H -2.7987 1.8781 0.3486
H 0.2798 1.4152 -0.3309
C -2.3796 0.9106 0.0913
H 2.7425 -0.9804 1.4644
S 1.4372 0.9516 1.7043
SMILES: C=CCCSCOC(F)(F)F